Calculated electron affinities of radicals (isolated molecules, 298.15 K, from a machine-learned potential, ±0.5 kcal/mol)

| radical | anion | electron affinity (kcal/mol) |
| --- | --- | --- |
| CSc1cccc(CCC[O])c1 | CSc1cccc(CCC[O-])c1 | 53.4 |
| CSc1cccc(CC[O])c1 | CSc1cccc(CC[O-])c1 | 52.2 |
| [CH2]C(=O)OCCc1cccc(SC)c1 | [CH2-]C(=O)OCCc1cccc(SC)c1 | 48.1 |
| CSc1cccc(CC[S])c1 | CSc1cccc(CC[S-])c1 | 53.2 |